## Enthalpies of homolysis (computed, isolated molecules, 298.15 K, ±0.03 eV)

### CC(=O)Oc1c[nH]c2cc(S(C)(=O)=O)ccc12

| bond | radicals formed | enthalpy of homolysis (eV) |
| --- | --- | --- |
| C-C | [CH3] (methyl radical) + CS(=O)(=O)c1ccc2c(O[C]=O)c[nH]c2c1 | 4.161 |
| C-O | C[C]=O (acetyl radical) + CS(=O)(=O)c1ccc2c([O])c[nH]c2c1 | 2.982 |
| C-O | CC([O])=O + CS(=O)(=O)c1ccc2[c]c[nH]c2c1 | 4.553 |
| C-S | CC(=O)Oc1c[nH]c2c[c]ccc12 + C[S](=O)=O | 3.675 |
| C-S | CC(=O)Oc1c[nH]c2cc([S](=O)=O)ccc12 + [CH3] (methyl radical) | 3.104 |
| C-H | [CH2]C(=O)Oc1c[nH]c2cc(S(C)(=O)=O)ccc12 + [H] (hydrogen atom) | 4.250 |
| C-H | CC(=O)Oc1[c][nH]c2cc(S(C)(=O)=O)ccc12 + [H] (hydrogen atom) | 5.207 |
| N-H | CC(=O)OC1=C[N]c2cc(S(C)(=O)=O)ccc21 + [H] (hydrogen atom) | 3.927 |
| C-H | CC(=O)Oc1c[nH]c2[c]c(S(C)(=O)=O)ccc12 + [H] (hydrogen atom) | 5.019 |
| C-H | [CH2]S(=O)(=O)c1ccc2c(OC(C)=O)c[nH]c2c1 + [H] (hydrogen atom) | 4.512 |
| C-H | CC(=O)Oc1c[nH]c2cc(S(C)(=O)=O)[c]cc12 + [H] (hydrogen atom) | 4.977 |
| C-H | CC(=O)Oc1c[nH]c2cc(S(C)(=O)=O)c[c]c12 + [H] (hydrogen atom) | 4.957 |

### CC(=O)Oc1c[nH]c2cc([N+](=O)[O-])ccc12

| bond | radicals formed | enthalpy of homolysis (eV) |
| --- | --- | --- |
| C-C | [CH3] (methyl radical) + O=[C]Oc1c[nH]c2cc([N+](=O)[O-])ccc12 | 4.158 |
| C-O | C[C]=O (acetyl radical) + [O]c1c[nH]c2cc([N+](=O)[O-])ccc12 | 2.994 |
| C-O | CC([O])=O + O=[N+]([O-])c1ccc2[c]c[nH]c2c1 | 4.554 |
| C-H | [CH2]C(=O)Oc1c[nH]c2cc([N+](=O)[O-])ccc12 + [H] (hydrogen atom) | 4.250 |
| C-H | CC(=O)Oc1[c][nH]c2cc([N+](=O)[O-])ccc12 + [H] (hydrogen atom) | 5.210 |
| N-H | CC(=O)OC1=C[N]c2cc([N+](=O)[O-])ccc21 + [H] (hydrogen atom) | 3.926 |
| C-H | CC(=O)Oc1c[nH]c2[c]c([N+](=O)[O-])ccc12 + [H] (hydrogen atom) | 5.053 |
| C-H | CC(=O)Oc1c[nH]c2cc([N+](=O)[O-])[c]cc12 + [H] (hydrogen atom) | 5.022 |
| C-H | CC(=O)Oc1c[nH]c2cc([N+](=O)[O-])c[c]c12 + [H] (hydrogen atom) | 4.968 |
| C-N | CC(=O)Oc1c[nH]c2c[c]ccc12 + O=[N+][O-] | 3.260 |

### CC(=O)Oc1ccc2c(Br)c[nH]c2c1

| bond | radicals formed | enthalpy of homolysis (eV) |
| --- | --- | --- |
| C-C | [CH3] (methyl radical) + O=[C]Oc1ccc2c(Br)c[nH]c2c1 | 4.035 |
| C-O | C[C]=O (acetyl radical) + [O]c1ccc2c(Br)c[nH]c2c1 | 3.131 |
| C-O | CC([O])=O + Brc1c[nH]c2c[c]ccc12 | 4.336 |
| C-Br | CC(=O)Oc1ccc2[c]c[nH]c2c1 + [Br] (bromine atom) | 3.809 |
| C-H | [CH2]C(=O)Oc1ccc2c(Br)c[nH]c2c1 + [H] (hydrogen atom) | 4.268 |
| C-H | CC(=O)Oc1[c]cc2c(Br)c[nH]c2c1 + [H] (hydrogen atom) | 4.994 |
| C-H | CC(=O)Oc1c[c]c2c(Br)c[nH]c2c1 + [H] (hydrogen atom) | 4.965 |
| C-H | CC(=O)Oc1ccc2c(Br)[c][nH]c2c1 + [H] (hydrogen atom) | 5.239 |
| N-H | CC(=O)Oc1ccc2c(c1)[N]C=C2Br + [H] (hydrogen atom) | 3.856 |
| C-H | CC(=O)Oc1[c]c2[nH]cc(Br)c2cc1 + [H] (hydrogen atom) | 4.937 |